## Computed conformers (gas phase, atoms numbered as in the SMILES, hydrogens last, ±0.4 kJ/mol)

### O=C(O)[C@@]12CCCC[C@]1(COc1ccccc1)O2

conformer: shape | ΔE (kJ/mol)
1: O1-C2-O3-H19 179°; O1-C2-C4-C5 -49°; C8-C9-C10-O11 -29°; C9-C10-O11-C12 -78°; C10-O11-C12-C13 -173°; hydrogen bond O3-H···O18 1.98 Å | 0.00
2: O1-C2-O3-H19 -180°; O1-C2-C4-C5 -49°; C8-C9-C10-O11 29°; C9-C10-O11-C12 69°; C10-O11-C12-C13 6°; hydrogen bond O3-H···O18 1.97 Å | 0.69
3: O1-C2-O3-H19 -1°; O1-C2-C4-C5 -34°; C8-C9-C10-O11 75°; C9-C10-O11-C12 179°; C10-O11-C12-C13 -178° | 4.92
4: O1-C2-O3-H19 0°; O1-C2-C4-C5 -48°; C8-C9-C10-O11 -49°; C9-C10-O11-C12 179°; C10-O11-C12-C13 180° | 8.05
5: O1-C2-O3-H19 -4°; O1-C2-C4-C5 -33°; C8-C9-C10-O11 102°; C9-C10-O11-C12 -67°; C10-O11-C12-C13 118° | 9.53

### O=C(O)[C@@]12CCCC[C@@H]1C2

1: O1-C2-O3-H11 0°; O1-C2-C4-C5 179° | 0.00
2: O1-C2-O3-H11 0°; O1-C2-C4-C5 180° | 9.94
3: O1-C2-O3-H11 0°; O1-C2-C4-C5 -1° | 10.27
4: O1-C2-O3-H11 178°; O1-C2-C4-C5 -7° | 25.48

### O=C(O)[C@@]12CCCC[C@H]1C2

1: O1-C2-O3-H11 0°; O1-C2-C4-C5 -157°; C2 on C4 axial; C10 on C4 equatorial; C10 on C9 equatorial | 0.00
2: O1-C2-O3-H11 0°; O1-C2-C4-C5 17°; C2 on C4 axial; C10 on C4 equatorial; C10 on C9 equatorial | 2.41
3: O1-C2-O3-H11 0°; O1-C2-C4-C5 -165° | 5.18
4: O1-C2-O3-H11 0°; O1-C2-C4-C5 13° | 7.83
5: O1-C2-O3-H11 -175°; O1-C2-C4-C5 23°; C2 on C4 axial; C10 on C4 equatorial; C10 on C9 equatorial | 27.06

### O=C(O)[C@@]12CCCC[C@@H]1CCNC2

1: O1-C2-O3-H14 -173°; O1-C2-C4-C5 -36°; C2 on C4 equatorial; C13 on C4 axial; C10 on C9 equatorial; C2 on C4 axial; C5 on C4 equatorial; C8 on C9 axial; hydrogen bond O3-H···N12 1.73 Å | 0.00
2: O1-C2-O3-H14 0°; O1-C2-C4-C5 110°; C2 on C4 equatorial; C13 on C4 axial; C10 on C9 equatorial; C2 on C4 axial; C5 on C4 equatorial; C8 on C9 axial | 6.79
3: O1-C2-O3-H14 1°; O1-C2-C4-C5 -92°; C2 on C4 equatorial; C13 on C4 axial; C10 on C9 equatorial; C2 on C4 axial; C5 on C4 equatorial; C8 on C9 axial | 9.10
4: O1-C2-O3-H14 -180°; O1-C2-C4-C5 -29°; hydrogen bond O3-H···N12 1.75 Å | 17.03
5: O1-C2-O3-H14 -180°; O1-C2-C4-C5 110°; C2 on C4 equatorial; C13 on C4 axial; C10 on C9 equatorial; C2 on C4 axial; C5 on C4 equatorial; C8 on C9 axial | 27.25

### O=C(O)[C@@]12CCCC[C@@H]1CNCC2

1: O1-C2-O3-H14 1°; O1-C2-C4-C5 -99° | 0.00
2: O1-C2-O3-H14 -1°; O1-C2-C4-C5 107° | 3.86
3: O1-C2-O3-H14 -1°; O1-C2-C4-C5 -137° | 5.94

### O=C(O)[C@@]12CCCC[C@@H]1OCNC2

1: O1-C2-O3-H14 0°; O1-C2-C4-C5 -137°; C2 on C4 axial; C13 on C4 equatorial; O10 on C9 axial; C2 on C4 equatorial; C5 on C4 axial; C8 on C9 equatorial | 0.00
2: O1-C2-O3-H14 1°; O1-C2-C4-C5 22°; C2 on C4 axial; C13 on C4 equatorial; O10 on C9 axial; C2 on C4 equatorial; C5 on C4 axial; C8 on C9 equatorial | 0.65
3: O1-C2-O3-H14 178°; O1-C2-C4-C5 -146°; C2 on C4 axial; C13 on C4 equatorial; O10 on C9 axial; C2 on C4 equatorial; C5 on C4 axial; C8 on C9 equatorial | 21.47
4: O1-C2-O3-H14 -180°; O1-C2-C4-C5 19°; C2 on C4 axial; C13 on C4 equatorial; O10 on C9 axial; C2 on C4 equatorial; C5 on C4 axial; C8 on C9 equatorial | 24.90
5: O1-C2-O3-H14 1°; O1-C2-C4-C5 118° | 26.87